Conformers, computed (isolated molecules, atoms numbered as in the SMILES, hydrogens last, ±0.4 kJ/mol)

O=S(=O)(CCOc1nn[nH]n1)N[C@H]1CN[C@@H]2CCNC[C@H]2C1

conformer	shape	relative energy (kJ/mol)
1	O1-S2-C4-C5 -54°; S2-C4-C5-O6 77°; C4-C5-O6-C7 -115°; C5-O6-C7-N8 -11°; O1-S2-N12-C13 -1°; N12 on C13 equatorial; C17 on C16 equatorial; C20 on C21 equatorial; N15 on C16 equatorial; C22 on C21 equatorial	0.0
2	O1-S2-C4-C5 178°; S2-C4-C5-O6 172°; C4-C5-O6-C7 79°; C5-O6-C7-N8 -180°; O1-S2-N12-C13 20°; N12 on C13 equatorial; C17 on C16 equatorial; C20 on C21 equatorial; N15 on C16 equatorial; C22 on C21 equatorial	2.7
3	O1-S2-C4-C5 -159°; S2-C4-C5-O6 -46°; C4-C5-O6-C7 -68°; C5-O6-C7-N8 -5°; O1-S2-N12-C13 15°; N12 on C13 equatorial; C17 on C16 equatorial; C20 on C21 equatorial; N15 on C16 equatorial; C22 on C21 equatorial	13.5
4	O1-S2-C4-C5 -53°; S2-C4-C5-O6 72°; C4-C5-O6-C7 75°; C5-O6-C7-N8 177°; O1-S2-N12-C13 -151°; N12 on C13 equatorial; C17 on C16 equatorial; C20 on C21 equatorial; N15 on C16 equatorial; C22 on C21 equatorial	13.7
5	O1-S2-C4-C5 68°; S2-C4-C5-O6 81°; C4-C5-O6-C7 -106°; C5-O6-C7-N8 167°; O1-S2-N12-C13 32°; N12 on C13 equatorial; C17 on C16 equatorial; C20 on C21 equatorial; N15 on C16 equatorial; C22 on C21 equatorial	15.6

O=S(=O)(CCOc1nn[nH]n1)N[C@H]1CN[C@@H]2CCNC[C@@H]2C1

conformer	shape	relative energy (kJ/mol)
1	O1-S2-C4-C5 -180°; S2-C4-C5-O6 -173°; C4-C5-O6-C7 77°; C5-O6-C7-N8 0°; O1-S2-N12-C13 -31°; N12 on C13 equatorial; C17 on C16 equatorial; C20 on C21 axial; N15 on C16 axial; C22 on C21 equatorial	0.0
2	O1-S2-C4-C5 63°; S2-C4-C5-O6 -170°; C4-C5-O6-C7 -78°; C5-O6-C7-N8 2°; O1-S2-N12-C13 14°; N12 on C13 equatorial; C17 on C16 equatorial; C20 on C21 axial; N15 on C16 axial; C22 on C21 equatorial	3.5
3	O1-S2-C4-C5 61°; S2-C4-C5-O6 -180°; C4-C5-O6-C7 -179°; C5-O6-C7-N8 -179°; O1-S2-N12-C13 18°; N12 on C13 equatorial; C17 on C16 equatorial; C20 on C21 axial; N15 on C16 axial; C22 on C21 equatorial	3.7
4	O1-S2-C4-C5 178°; S2-C4-C5-O6 172°; C4-C5-O6-C7 78°; C5-O6-C7-N8 -180°; O1-S2-N12-C13 22°; N12 on C13 equatorial; C17 on C16 equatorial; C20 on C21 axial; N15 on C16 axial; C22 on C21 equatorial	5.6
5	O1-S2-C4-C5 -47°; S2-C4-C5-O6 83°; C4-C5-O6-C7 -171°; C5-O6-C7-N8 -1°; O1-S2-N12-C13 -155°; N12 on C13 equatorial; C17 on C16 equatorial; C20 on C21 axial; N15 on C16 axial; C22 on C21 equatorial	7.2

CN(CC(N)=O)[C@H]1C[C@H]2COCN[C@H]2[C@H]1S(C)(=O)=O

conformer	shape	relative energy (kJ/mol)
1	C1-N2-C3-C4 -75°; N2-C3-C4-N5 -31°; C3-C4-N5-H25 -3°; C1-N2-C7-C8 -25°; C14-C15-S16-C17 -52°; C8 on C9 axial; C15 on C14 equatorial; hydrogen bond N5-H···O19 2.07 Å; hydrogen bond N13-H···O18 2.24 Å	0.0
2	C1-N2-C3-C4 -159°; N2-C3-C4-N5 26°; C3-C4-N5-H25 -6°; C1-N2-C7-C8 -42°; C14-C15-S16-C17 -62°; C8 on C9 axial; C15 on C14 equatorial; hydrogen bond N5-H···O19 2.03 Å; hydrogen bond N13-H···O18 2.24 Å	5.5
3	C1-N2-C3-C4 64°; N2-C3-C4-N5 -173°; C3-C4-N5-H25 -174°; C1-N2-C7-C8 24°; C14-C15-S16-C17 78°; C8 on C9 axial; C15 on C14 equatorial; hydrogen bond N13-H···O19 2.15 Å	14.9
4	C1-N2-C3-C4 145°; N2-C3-C4-N5 -28°; C3-C4-N5-H25 179°; C1-N2-C7-C8 171°; C14-C15-S16-C17 -74°; hydrogen bond N13-H···O19 2.10 Å	15.8
5	C1-N2-C3-C4 -162°; N2-C3-C4-N5 179°; C3-C4-N5-H25 -4°; C1-N2-C7-C8 -32°; C14-C15-S16-C17 -170°; C8 on C9 axial; C15 on C14 equatorial; hydrogen bond N13-H···O19 2.27 Å	22.8

CN(CC(N)=O)[C@H]1C[C@@H]2COCN[C@H]2[C@@H]1S(C)(=O)=O

conformer	shape	relative energy (kJ/mol)
1	C1-N2-C3-C4 147°; N2-C3-C4-N5 -11°; C3-C4-N5-H25 -172°; C1-N2-C7-C8 -62°; C14-C15-S16-C17 65°; C8 on C9 equatorial; C15 on C14 equatorial	0.0
2	C1-N2-C3-C4 91°; N2-C3-C4-N5 19°; C3-C4-N5-H25 176°; C1-N2-C7-C8 79°; C14-C15-S16-C17 -36°; C8 on C9 equatorial; C15 on C14 equatorial	0.5
3	C1-N2-C3-C4 -165°; N2-C3-C4-N5 -151°; C3-C4-N5-H25 -178°; C1-N2-C7-C8 -50°; C14-C15-S16-C17 172°; C8 on C9 equatorial; C15 on C14 equatorial	1.3
4	C1-N2-C3-C4 74°; N2-C3-C4-N5 27°; C3-C4-N5-H25 178°; C1-N2-C7-C8 -60°; C14-C15-S16-C17 157°; C8 on C9 equatorial; C15 on C14 equatorial; hydrogen bond N13-H···O19 2.27 Å	5.3
5	C1-N2-C3-C4 67°; N2-C3-C4-N5 -175°; C3-C4-N5-H25 -8°; C1-N2-C7-C8 -39°; C14-C15-S16-C17 160°; C8 on C9 equatorial; C15 on C14 equatorial	8.5

C/N=C/C[Si](C)(C)C

conformer	shape	relative energy (kJ/mol)
1	N2-C3-C4-Si5 -95°; C3-C4-Si5-C6 -173°	0.0
2	N2-C3-C4-Si5 -1°; C3-C4-Si5-C6 63°	2.8

C/N=C\C[Si](C)(C)C

conformer	shape	relative energy (kJ/mol)
1	N2-C3-C4-Si5 -100°; C3-C4-Si5-C6 -177°	0.0
2	N2-C3-C4-Si5 94°; C3-C4-Si5-C6 177°	0.0